# Conformers, computed (isolated molecules, atoms numbered as in the SMILES, hydrogens last, machine-learned potential, ±0.004 eV)

## C=C(C)C[C@@H](CN)CC=O

conformer: shape | energy above the lowest (eV)
1: C1-C2-C4-C5 117°; C2-C4-C5-C6 172°; C4-C5-C6-N7 62°; C5-C6-N7-H21 164°; C4-C5-C8-C9 164° | 0.000
2: C1-C2-C4-C5 106°; C2-C4-C5-C6 180°; C4-C5-C6-N7 -62°; C5-C6-N7-H21 63°; C4-C5-C8-C9 83° | 0.039
3: C1-C2-C4-C5 -120°; C2-C4-C5-C6 59°; C4-C5-C6-N7 -177°; C5-C6-N7-H21 -85°; C4-C5-C8-C9 166° | 0.043
4: C1-C2-C4-C5 -120°; C2-C4-C5-C6 62°; C4-C5-C6-N7 -176°; C5-C6-N7-H21 -84°; C4-C5-C8-C9 70° | 0.057
5: C1-C2-C4-C5 -119°; C2-C4-C5-C6 59°; C4-C5-C6-N7 -177°; C5-C6-N7-H21 -80°; C4-C5-C8-C9 64° | 0.064

## O=C(O)CC(=O)/C=C/[C@@H](O)OC(F)(F)F

1: O1-C2-O3-H16 1°; O1-C2-C4-C5 -2°; C2-C4-C5-O6 -118°; C4-C5-C7-C8 173°; C7-C8-C9-O10 10° | 0.000
2: O1-C2-O3-H16 -175°; O1-C2-C4-C5 164°; C2-C4-C5-O6 16°; C4-C5-C7-C8 -2°; C7-C8-C9-O10 9°; hydrogen bond O3-H···O6 1.73 Å | 0.001
3: O1-C2-O3-H16 0°; O1-C2-C4-C5 111°; C2-C4-C5-O6 114°; C4-C5-C7-C8 -5°; C7-C8-C9-O10 13° | 0.019
4: O1-C2-O3-H16 0°; O1-C2-C4-C5 3°; C2-C4-C5-O6 119°; C4-C5-C7-C8 179°; C7-C8-C9-O10 4° | 0.022
5: O1-C2-O3-H16 -3°; O1-C2-C4-C5 97°; C2-C4-C5-O6 -1°; C4-C5-C7-C8 0°; C7-C8-C9-O10 126° | 0.032

## O=C(O)CC(=O)/C=C\[C@@H](O)OC(F)(F)F

1: O1-C2-O3-H16 0°; O1-C2-C4-C5 8°; C2-C4-C5-O6 113°; C4-C5-C7-C8 -147°; C7-C8-C9-O10 -62°; hydrogen bond O10-H···O6 1.82 Å | 0.000
2: O1-C2-O3-H16 0°; O1-C2-C4-C5 93°; C2-C4-C5-O6 132°; C4-C5-C7-C8 165°; C7-C8-C9-O10 78°; hydrogen bond O10-H···O6 2.07 Å | 0.043
3: O1-C2-O3-H16 1°; O1-C2-C4-C5 -137°; C2-C4-C5-O6 92°; C4-C5-C7-C8 -151°; C7-C8-C9-O10 -60°; hydrogen bond O10-H···O6 1.81 Å | 0.048
4: O1-C2-O3-H16 0°; O1-C2-C4-C5 8°; C2-C4-C5-O6 118°; C4-C5-C7-C8 180°; C7-C8-C9-O10 118° | 0.061
5: O1-C2-O3-H16 180°; O1-C2-C4-C5 -180°; C2-C4-C5-O6 0°; C4-C5-C7-C8 178°; C7-C8-C9-O10 158°; hydrogen bond O3-H···O6 1.74 Å | 0.071